## Vibrations of NCNNCc1ccc(/N=C\c2ccc3nccnc3c2)cc1Br, C17H17BrN6 (calculated, gas phase, harmonic)

Harmonic vibrations (cm^-1): 14, 24, 31, 44, 58, 76, 90, 115, 140, 149, 165, 182, 195, 207, 242, 268, 290, 326, 335, 383, 408, 421, 425, 436, 451, 463, 488, 497, 512, 546, 554, 598, 608, 621, 668, 676, 694, 721, 752, 779, 786, 801, 815, 846, 849, 880, 890, 892, 899, 925, 943, 962, 965, 969, 972, 984, 991, 995, 1001, 1036, 1040, 1046, 1069, 1148, 1152, 1155, 1156, 1174, 1203, 1214, 1234, 1242, 1245, 1280, 1288, 1293, 1327, 1330, 1368, 1378, 1408, 1409, 1412, 1421, 1432, 1452, 1478, 1486, 1489, 1502, 1520, 1526, 1535, 1599, 1608, 1611, 1647, 1660, 1690, 1694, 2978, 3017, 3075, 3077, 3102, 3164, 3178, 3179, 3181, 3203, 3204, 3209, 3215, 3398, 3413, 3478, 3576
Zero-point energy: 853.0 kJ/mol
Entropy at 298.15 K (vibrations below 60 cm^-1 counted as 60): 628.4 J/(mol K)
Rotational constants (GHz): 0.246, 0.158, 0.130